## Computed bond strengths (isolated molecules, 298.15 K, ±0.03 eV)

### SCNc1cccc(-c2ccccc2)c1

bond	radicals formed	bond dissociation enthalpy (eV)
C-S	[SH] (sulfanyl radical) + [CH2]Nc1cccc(-c2ccccc2)c1	2.914
C-N	[CH2]S + [NH]c1cccc(-c2ccccc2)c1	2.971
C-N	[NH]CS + [c]1cccc(-c2ccccc2)c1	4.385
C-C	SCNc1c[c]ccc1 + [c]1ccccc1 (phenyl radical)	5.119
S-H	[S]CNc1cccc(-c2ccccc2)c1 + [H] (hydrogen atom)	3.813
C-H	S[CH]Nc1cccc(-c2ccccc2)c1 + [H] (hydrogen atom)	3.865
N-H	SC[N]c1cccc(-c2ccccc2)c1 + [H] (hydrogen atom)	3.912
C-H	SCNc1[c]ccc(-c2ccccc2)c1 + [H] (hydrogen atom)	4.877
C-H	SCNc1c[c]cc(-c2ccccc2)c1 + [H] (hydrogen atom)	4.880
C-H	SCNc1cc[c]c(-c2ccccc2)c1 + [H] (hydrogen atom)	4.929
C-H	SCNc1cccc(-c2[c]cccc2)c1 + [H] (hydrogen atom)	4.880
C-H	SCNc1cccc(-c2c[c]ccc2)c1 + [H] (hydrogen atom)	4.880
C-H	SCNc1cccc(-c2cc[c]cc2)c1 + [H] (hydrogen atom)	4.897
C-H	SCNc1[c]c(-c2ccccc2)ccc1 + [H] (hydrogen atom)	4.850

### CC(C)(C)CC(CC=O)c1ccc(N)cc1

bond	radicals formed	bond dissociation enthalpy (eV)
C-C	[CH3] (methyl radical) + C[C](C)CC(CC=O)c1ccc(N)cc1	3.683
C-C	C[C](C)C (tert-butyl radical) + [CH2]C(CC=O)c1ccc(N)cc1	3.709
C-C	[CH2]C(C)(C)C + Nc1ccc([CH]CC=O)cc1	3.251
C-C	CC(C)(C)C[CH]c1ccc(N)cc1 + [CH2]C=O	2.964
C-C	[CH2]C(CC(C)(C)C)c1ccc(N)cc1 + [CH]=O (formyl radical)	3.645
C-C	CC(C)(C)C[CH]CC=O + Nc1cc[c]cc1	4.375
C-N	CC(C)(C)CC(CC=O)c1cc[c]cc1 + [NH2] (amino radical)	4.511
C-H	[CH2]C(C)(C)CC(CC=O)c1ccc(N)cc1 + [H] (hydrogen atom)	4.408
C-H	CC(C)(C)[CH]C(CC=O)c1ccc(N)cc1 + [H] (hydrogen atom)	4.268
C-H	CC(C)(C)C[C](CC=O)c1ccc(N)cc1 + [H] (hydrogen atom)	3.698
C-H	CC(C)(C)CC([CH]C=O)c1ccc(N)cc1 + [H] (hydrogen atom)	3.904
C-H	CC(C)(C)CC(C[C]=O)c1ccc(N)cc1 + [H] (hydrogen atom)	3.852
C-H	CC(C)(C)CC(CC=O)c1[c]cc(N)cc1 + [H] (hydrogen atom)	4.843
C-H	CC(C)(C)CC(CC=O)c1c[c]c(N)cc1 + [H] (hydrogen atom)	4.896
N-H	CC(C)(C)CC(CC=O)c1ccc([NH])cc1 + [H] (hydrogen atom)	3.908

### C=NOC(=O)CC(F)F

bond	radicals formed	bond dissociation enthalpy (eV)
N-O	C=[N] + [O]C(=O)CC(F)F	2.226
C-O	C=N[O] + O=[C]CC(F)F	3.162
C-C	C=NO[C]=O + [CH2]C(F)F	3.978
C-C	[CH2]C(=O)ON=C + F[CH]F	3.919
C-F	C=NOC(=O)C[CH]F + [F] (fluorine atom)	5.258
C-H	[CH]=NOC(=O)CC(F)F + [H] (hydrogen atom)	4.548
C-H	C=NOC(=O)[CH]C(F)F + [H] (hydrogen atom)	4.263
C-H	C=NOC(=O)C[C](F)F + [H] (hydrogen atom)	4.458

### c1cnc2c(c1)C(OCC1CCSC1)CCN2

bond	radicals formed	bond dissociation enthalpy (eV)
C-O	[CH]1CCNc2ncccc21 + [O]CC1CCSC1	3.164
C-O	[O]C1CCNc2ncccc21 + [CH2]C1CCSC1	3.715
C-C	[CH2]OC1CCNc2ncccc21 + [CH]1CCSC1	3.749
C-H	[c]1cnc2c(c1)C(OCC1CCSC1)CCN2 + [H] (hydrogen atom)	4.968
C-H	[c]1ccc2c(n1)NCCC2OCC1CCSC1 + [H] (hydrogen atom)	4.652
C-H	[c]1ccnc2c1C(OCC1CCSC1)CCN2 + [H] (hydrogen atom)	4.832
C-H	c1cnc2c(c1)[C](OCC1CCSC1)CCN2 + [H] (hydrogen atom)	3.642
C-H	[CH](OC1CCNc2ncccc21)C1CCSC1 + [H] (hydrogen atom)	4.087
C-H	c1cnc2c(c1)C(OC[C]1CCSC1)CCN2 + [H] (hydrogen atom)	4.230
C-H	[CH]1CSCC1COC1CCNc2ncccc21 + [H] (hydrogen atom)	4.283
C-H	[CH]1CC(COC2CCNc3ncccc32)CS1 + [H] (hydrogen atom)	3.955
C-H	[CH]1SCCC1COC1CCNc2ncccc21 + [H] (hydrogen atom)	3.972
C-H	[CH]1CNc2ncccc2C1OCC1CCSC1 + [H] (hydrogen atom)	4.406
C-H	[CH]1CC(OCC2CCSC2)c2cccnc2N1 + [H] (hydrogen atom)	3.932
N-H	c1cnc2c(c1)C(OCC1CCSC1)CC[N]2 + [H] (hydrogen atom)	4.144